**Tautomers (calculated, gas phase, 298.15 K, machine-learned potential, ±2 kJ/mol)**

tautomer A: tautomer B | ΔH (A to B) (kJ/mol) | ΔG (A to B) (kJ/mol) | B at equilibrium (%)
CC(=O)OCOCCF: C=C(O)OCOCCF | 104 | 106 | <1
NCCOC(=O)NCCc1ccccc1: NCCOC(O)=NCCc1ccccc1 | 86 | 82 | <1